Conformers, computed (gas phase, atoms numbered as in the SMILES, hydrogens last, machine-learned potential, ±0.1 kcal/mol)

CO[C@@H]1CS[C@H](NN)c2c(C(N)=O)ccnc21

| conformer | shape | energy above the lowest (kcal/mol) |
| --- | --- | --- |
| 1 | C1-O2-C3-C4 -167°; S5-C6-N7-N8 57°; C6-N7-N8-H26 167°; C9-C10-C11-N12 -40°; C10-C11-N12-H28 180°; hydrogen bond N7-H···O2 2.11 Å | 0.00 |
| 2 | C1-O2-C3-C4 -64°; S5-C6-N7-N8 49°; C6-N7-N8-H26 -40°; C9-C10-C11-N12 -38°; C10-C11-N12-H28 -173°; hydrogen bond N7-H···O2 2.11 Å | 0.76 |
| 3 | C1-O2-C3-C4 -64°; S5-C6-N7-N8 54°; C6-N7-N8-H26 166°; C9-C10-C11-N12 -41°; C10-C11-N12-H28 -180°; hydrogen bond N7-H···O2 2.12 Å | 1.13 |
| 4 | C1-O2-C3-C4 -169°; S5-C6-N7-N8 -64°; C6-N7-N8-H26 33°; C9-C10-C11-N12 -46°; C10-C11-N12-H28 -178°; hydrogen bond N8-H···O2 2.19 Å | 2.89 |
| 5 | C1-O2-C3-C4 -167°; S5-C6-N7-N8 55°; C6-N7-N8-H26 -40°; C9-C10-C11-N12 -133°; C10-C11-N12-H28 20°; hydrogen bond N7-H···O2 2.10 Å | 3.73 |

CO[C@@H]1CS[C@@](OC)(C(=O)O[C@H](OC(F)(F)F)c2ccncn2)S1

| conformer | shape | energy above the lowest (kcal/mol) |
| --- | --- | --- |
| 1 | C1-O2-C3-C4 -171°; S5-C6-O7-C8 -66°; S5-C6-C9-O10 110°; C6-C9-O11-C12 -180°; C9-O11-C12-O13 -160° | 0.00 |
| 2 | C1-O2-C3-C4 -175°; S5-C6-O7-C8 -178°; S5-C6-C9-O10 -106°; C6-C9-O11-C12 -176°; C9-O11-C12-O13 -111° | 1.87 |
| 3 | C1-O2-C3-C4 -176°; S5-C6-O7-C8 179°; S5-C6-C9-O10 -100°; C6-C9-O11-C12 -179°; C9-O11-C12-O13 -160° | 1.99 |
| 4 | C1-O2-C3-C4 -173°; S5-C6-O7-C8 179°; S5-C6-C9-O10 -99°; C6-C9-O11-C12 -165°; C9-O11-C12-O13 -160° | 2.83 |
| 5 | C1-O2-C3-C4 -79°; S5-C6-O7-C8 -64°; S5-C6-C9-O10 -144°; C6-C9-O11-C12 170°; C9-O11-C12-O13 -92° | 3.88 |

CO[C@@H]1CS[C@](OC)(C(=O)O[C@@H](OC(F)(F)F)c2ccncn2)S1

| conformer | shape | energy above the lowest (kcal/mol) |
| --- | --- | --- |
| 1 | C1-O2-C3-C4 -179°; S5-C6-O7-C8 178°; S5-C6-C9-O10 103°; C6-C9-O11-C12 177°; C9-O11-C12-O13 116° | 0.00 |
| 2 | C1-O2-C3-C4 -175°; S5-C6-O7-C8 -67°; S5-C6-C9-O10 4°; C6-C9-O11-C12 -177°; C9-O11-C12-O13 84° | 2.50 |
| 3 | C1-O2-C3-C4 -177°; S5-C6-O7-C8 -177°; S5-C6-C9-O10 86°; C6-C9-O11-C12 168°; C9-O11-C12-O13 149° | 3.12 |
| 4 | C1-O2-C3-C4 -172°; S5-C6-O7-C8 60°; S5-C6-C9-O10 -21°; C6-C9-O11-C12 174°; C9-O11-C12-O13 86° | 6.28 |

CO[C@@H]1CS[C@](OC)(C(=O)O[C@H](OC(F)(F)F)c2ccncn2)S1

| conformer | shape | energy above the lowest (kcal/mol) |
| --- | --- | --- |
| 1 | C1-O2-C3-C4 -175°; S5-C6-O7-C8 56°; S5-C6-C9-O10 7°; C6-C9-O11-C12 -176°; C9-O11-C12-O13 -156° | 0.00 |
| 2 | C1-O2-C3-C4 -178°; S5-C6-O7-C8 57°; S5-C6-C9-O10 101°; C6-C9-O11-C12 175°; C9-O11-C12-O13 -152° | 0.08 |
| 3 | C1-O2-C3-C4 -179°; S5-C6-O7-C8 -175°; S5-C6-C9-O10 -106°; C6-C9-O11-C12 -173°; C9-O11-C12-O13 -120° | 1.16 |
| 4 | C1-O2-C3-C4 -178°; S5-C6-O7-C8 56°; S5-C6-C9-O10 2°; C6-C9-O11-C12 176°; C9-O11-C12-O13 72° | 1.22 |
| 5 | C1-O2-C3-C4 -76°; S5-C6-O7-C8 -65°; S5-C6-C9-O10 149°; C6-C9-O11-C12 -173°; C9-O11-C12-O13 -118° | 1.80 |